Calculated geometry and vibrations of CS(=O)(=O)C[C@H](O)[C@@H](O)OC(F)(F)F, C5H9F3O5S (isolated molecules, Å, at the energy minimum)

23
CS(=O)(=O)C[C@H](O)[C@@H](O)OC(F)(F)F
H 1.588 0.289 -2.171
O -3.449 -1.229 -0.975
O -2.676 1.132 -0.996
H -0.056 0.738 0.735
F 4.192 -0.503 0.127
O 0.061 1.396 -1.225
F 3.088 -0.463 1.963
C 0.095 0.356 -0.279
H -3.900 0.285 1.389
S -2.604 -0.202 -0.454
C -2.883 -0.084 1.285
C 3.434 0.276 0.895
F 4.159 1.293 1.318
H -0.816 -1.062 -1.636
O 1.876 -0.474 -1.653
H -0.860 1.669 -1.331
H -2.184 0.622 1.724
C 1.505 -0.222 -0.355
H -0.802 -1.610 0.050
H 1.582 -1.153 0.203
O 2.358 0.761 0.258
H -2.791 -1.072 1.729
C -0.917 -0.741 -0.599

Harmonic vibrations (cm^-1): 23, 37, 42, 91, 97, 129, 176, 204, 233, 235, 279, 307, 320, 362, 371, 446, 464, 509, 513, 533, 556, 572, 628, 658, 675, 721, 764, 810, 873, 894, 954, 974, 980, 1041, 1053, 1113, 1149, 1179, 1194, 1215, 1246, 1267, 1283, 1316, 1350, 1359, 1374, 1381, 1418, 1436, 1460, 1462, 1466, 1481, 3030, 3063, 3065, 3106, 3130, 3169, 3177, 3706, 3747
Zero-point energy: 102.7 kcal/mol
Entropy at 298.15 K (vibrations below 60 cm^-1 counted as 60): 504.2 J/(mol K)
Rotational constants (GHz): 1.443, 0.255, 0.247